## Enthalpies of isomers (computed, isolated molecules, 298.15 K)

### CH2FNO3 (±0.3 kcal/mol)

{"isomer": "O=C(O)N(O)F", "delta_h_relative_to_the_lowest_isomer_listed_kcal_per_mol": 0.0}
{"isomer": "O=[N+]([O-])OCF", "delta_h_relative_to_the_lowest_isomer_listed_kcal_per_mol": 26.0}

### C11H12F3N (±0.2 kcal/mol)

{"isomer": "C/N=C(\\C)Cc1ccc(C(F)(F)F)cc1", "delta_h_relative_to_the_lowest_isomer_listed_kcal_per_mol": 0.0}
{"isomer": "C/N=C(/C)Cc1ccc(C(F)(F)F)cc1", "delta_h_relative_to_the_lowest_isomer_listed_kcal_per_mol": 1.2}

### C16H20N6O2 (±0.3 kcal/mol)

{"isomer": "CC[C@@H]1CN[C@]2(COc3nccc4ncnc(C=O)c34)C[C@]12NN", "delta_h_relative_to_the_lowest_isomer_listed_kcal_per_mol": 0.0}
{"isomer": "CC[C@@H]1CN[C@@]2(COc3nccc4ncnc(C=O)c34)C[C@@]12NN", "delta_h_relative_to_the_lowest_isomer_listed_kcal_per_mol": 2.8}

### C9H12O4S (±0.6 kcal/mol)

{"isomer": "O=C(O)CC[C@@H](O)[C@H](O)c1cccs1", "delta_h_relative_to_the_lowest_isomer_listed_kcal_per_mol": 0.0}
{"isomer": "COC(=O)C[C@@](O)(OC)c1cccs1", "delta_h_relative_to_the_lowest_isomer_listed_kcal_per_mol": 12.2}
{"isomer": "COc1oc(C2CC2)cc1S(C)(=O)=O", "delta_h_relative_to_the_lowest_isomer_listed_kcal_per_mol": 61.7}

### C6H8O2 (±0.18 kcal/mol)

{"isomer": "O=C[C@@H]1C[C@H]1[C@H]1CO1", "delta_h_relative_to_the_lowest_isomer_listed_kcal_per_mol": 0.0}
{"isomer": "O=C[C@@H]1C[C@H]1[C@@H]1CO1", "delta_h_relative_to_the_lowest_isomer_listed_kcal_per_mol": 0.3}
{"isomer": "O=C[C@@H]1C[C@@H]1[C@@H]1CO1", "delta_h_relative_to_the_lowest_isomer_listed_kcal_per_mol": 1.7}
{"isomer": "O=C[C@@H]1C[C@@H]1[C@H]1CO1", "delta_h_relative_to_the_lowest_isomer_listed_kcal_per_mol": 1.9}

### C15H14N2 (±0.7 kcal/mol)

{"isomer": "N#C[C@@H](Cc1ccccc1)c1ccc(N)cc1", "delta_h_relative_to_the_lowest_isomer_listed_kcal_per_mol": 0.0}
{"isomer": "N#Cc1ccc([C@@H](N)Cc2ccccc2)cc1", "delta_h_relative_to_the_lowest_isomer_listed_kcal_per_mol": 2.3}
{"isomer": "N#C[C@@](N)(Cc1ccccc1)c1ccccc1", "delta_h_relative_to_the_lowest_isomer_listed_kcal_per_mol": 4.4}
{"isomer": "N#C[C@@H](Cc1ccccc1)Cc1ccncc1", "delta_h_relative_to_the_lowest_isomer_listed_kcal_per_mol": 7.0}
{"isomer": "N#CC[C@@H]1CCC=C[C@H]1c1ccc(C#N)cc1", "delta_h_relative_to_the_lowest_isomer_listed_kcal_per_mol": 13.5}
{"isomer": "Cc1ccc(/C=C/C=N/c2ccncc2)cc1", "delta_h_relative_to_the_lowest_isomer_listed_kcal_per_mol": 19.3}
{"isomer": "C=C(/C=C/c1ccc(N)cc1)c1ccncc1", "delta_h_relative_to_the_lowest_isomer_listed_kcal_per_mol": 19.7}
{"isomer": "Cc1ccc(/N=C/C=C/c2ccncc2)cc1", "delta_h_relative_to_the_lowest_isomer_listed_kcal_per_mol": 20.7}
{"isomer": "Nc1ccc(C#CCc2ccc(N)cc2)cc1", "delta_h_relative_to_the_lowest_isomer_listed_kcal_per_mol": 29.8}
{"isomer": "Nc1ccc(C2=C[C@@H]2c2ccc(N)cc2)cc1", "delta_h_relative_to_the_lowest_isomer_listed_kcal_per_mol": 44.0}
{"isomer": "C=C[C@@H](N/C=C\\C#CC)c1ccc(C#N)cc1", "delta_h_relative_to_the_lowest_isomer_listed_kcal_per_mol": 67.2}
{"isomer": "C=C[C@@H](C#CC)N/C=C/c1ccc(C#N)cc1", "delta_h_relative_to_the_lowest_isomer_listed_kcal_per_mol": 69.6}

### C7H12N2O2 (±0.2 kcal/mol)

{"isomer": "CC(=O)NCC(=O)/C=C/CN", "delta_h_relative_to_the_lowest_isomer_listed_kcal_per_mol": 0.0}
{"isomer": "CC(=O)NCC(=O)/C=C\\CN", "delta_h_relative_to_the_lowest_isomer_listed_kcal_per_mol": 2.0}

### C9H9F2NO2 (±0.6 kcal/mol)

{"isomer": "O=C(CC(F)F)OCc1ccncc1", "delta_h_relative_to_the_lowest_isomer_listed_kcal_per_mol": 0.0}
{"isomer": "C=C[C@@H]1Cc2ncoc2[C@H](C(F)F)O1", "delta_h_relative_to_the_lowest_isomer_listed_kcal_per_mol": 35.0}
{"isomer": "Cc1cc([N+](=O)[O-])ccc1CC(F)F", "delta_h_relative_to_the_lowest_isomer_listed_kcal_per_mol": 56.4}
{"isomer": "O=[N+]([O-])c1ccc(CCC(F)F)cc1", "delta_h_relative_to_the_lowest_isomer_listed_kcal_per_mol": 57.5}
{"isomer": "O=N[C@@H](CC(F)F)Oc1ccccc1", "delta_h_relative_to_the_lowest_isomer_listed_kcal_per_mol": 60.4}
{"isomer": "O=[N+]([O-])c1ccc(C[C@@H](F)CF)cc1", "delta_h_relative_to_the_lowest_isomer_listed_kcal_per_mol": 65.5}